Bond lengths and angles, computed (gas phase, atoms numbered as in the SMILES, hydrogens last):

CO[C@@H]1N[C@@H]1/C(Br)=C\[C@H]1[C@@H]2[C@@H](CN[C@@H]1Cl)C[C@H]2C(F)(F)F:

| bond | length (Å) |
| --- | --- |
| C1-O2 | 1.421 |
| O2-C3 | 1.377 |
| C3-N4 | 1.432 |
| N4-C5 | 1.475 |
| C5-C6 | 1.477 |
| C6-Br7 | 1.910 |
| C6=C8 | 1.333 |
| C8-C9 | 1.504 |
| C9-C10 | 1.515 |
| C10-C11 | 1.525 |
| C11-C12 | 1.506 |
| C12-N13 | 1.472 |
| N13-C14 | 1.417 |
| C14-Cl15 | 1.870 |
| C11-C16 | 1.544 |
| C16-C17 | 1.558 |
| C17-C18 | 1.498 |
| C18-F19 | 1.341 |
| C18-F20 | 1.341 |
| C18-F21 | 1.339 |
| C5-C3 | 1.497 |
| C14-C9 | 1.547 |
| C17-C10 | 1.539 |

| angle | value (degrees) |
| --- | --- |
| C1-O2-C3 | 111.7 |
| O2-C3-N4 | 113.3 |
| O2-C3-C5 | 121.2 |
| N4-C3-C5 | 60.5 |
| C3-N4-C5 | 61.9 |
| N4-C5-C6 | 117.7 |
| N4-C5-C3 | 57.6 |
| C6-C5-C3 | 121.0 |
| C5-C6-Br7 | 110.9 |
| C5-C6-C8 | 130.9 |
| Br7-C6-C8 | 118.2 |
| C6-C8-C9 | 126.0 |
| C8-C9-C10 | 112.6 |
| C8-C9-C14 | 110.4 |

CO[C@@H]1N[C@@H]1/C(Br)=C\[C@H]1[C@H]2[C@H](CN[C@@H]1Cl)C[C@@H]2C(F)(F)F:

| bond | length (Å) |
| --- | --- |
| C1-O2 | 1.420 |
| O2-C3 | 1.371 |
| C3-N4 | 1.458 |
| N4-C5 | 1.478 |
| C5-C6 | 1.482 |
| C6-Br7 | 1.906 |
| C6=C8 | 1.332 |
| C8-C9 | 1.501 |
| C9-C10 | 1.514 |
| C10-C11 | 1.523 |
| C11-C12 | 1.510 |
| C12-N13 | 1.480 |
| N13-C14 | 1.411 |
| C14-Cl15 | 1.884 |
| C11-C16 | 1.544 |
| C16-C17 | 1.556 |
| C17-C18 | 1.498 |
| C18-F19 | 1.339 |
| C18-F20 | 1.341 |
| C18-F21 | 1.342 |
| C5-C3 | 1.479 |
| C14-C9 | 1.553 |
| C17-C10 | 1.540 |

| angle | value (degrees) |
| --- | --- |
| C1-O2-C3 | 111.8 |
| O2-C3-N4 | 115.7 |
| O2-C3-C5 | 117.7 |
| N4-C3-C5 | 60.4 |
| C3-N4-C5 | 60.5 |
| N4-C5-C6 | 119.5 |
| N4-C5-C3 | 59.1 |
| C6-C5-C3 | 121.8 |
| C5-C6-Br7 | 110.6 |
| C5-C6-C8 | 131.3 |
| Br7-C6-C8 | 118.1 |
| C6-C8-C9 | 126.6 |
| C8-C9-C10 | 111.9 |
| C8-C9-C14 | 109.4 |